Molecules relaxed and distorted, computed positions (Å). Atoms in the order of the SMILES, hydrogens last

**CC(=O)CCC(=S)OCC1CC1**

0.365 eV higher:
atom x y z
C1 -0.340 -0.154 -2.765
C2 -1.282 0.257 -1.667
O3 -1.420 1.414 -1.335
C4 -2.047 -0.859 -0.988
C5 -2.665 -0.434 0.332
C6 -1.665 0.053 1.352
S7 -2.070 0.899 2.685
O8 -0.433 -0.321 1.021
C9 0.665 0.140 1.831
C10 1.924 -0.270 1.146
C11 3.112 0.644 1.257
C12 2.372 0.529 -0.045
H13 -0.827 -0.845 -3.453
H14 0.018 0.721 -3.299
H15 0.505 -0.681 -2.318
H16 -2.834 -1.179 -1.678
H17 -1.382 -1.715 -0.866
H18 -3.384 0.367 0.184
H19 -3.207 -1.269 0.778
H20 0.576 -0.238 2.708
H21 0.592 1.225 1.918
H22 2.124 -1.332 1.129
H23 2.988 1.554 1.826
H24 4.087 0.191 1.331
H25 2.857 0.001 -0.853
H26 1.744 1.354 -0.347

Relaxed:
atom x y z
C1 -0.340 -0.154 -2.765
C2 -1.282 0.257 -1.667
O3 -1.420 1.414 -1.335
C4 -2.047 -0.859 -0.988
C5 -2.665 -0.434 0.332
C6 -1.665 0.053 1.352
S7 -2.070 0.899 2.685
O8 -0.433 -0.321 1.021
C9 0.665 0.140 1.831
C10 1.924 -0.270 1.146
C11 3.112 0.644 1.257
C12 2.372 0.529 -0.045
H13 -0.827 -0.845 -3.453
H14 0.018 0.721 -3.299
H15 0.505 -0.681 -2.318
H16 -2.834 -1.179 -1.678
H17 -1.382 -1.715 -0.866
H18 -3.384 0.367 0.184
H19 -3.207 -1.269 0.778
H20 0.565 -0.288 2.828
H21 0.592 1.225 1.918
H22 2.124 -1.332 1.129
H23 2.988 1.554 1.826
H24 4.087 0.191 1.331
H25 2.857 0.001 -0.853
H26 1.744 1.354 -0.347

**O=C=C(CCO)CCCO**

0.291 eV higher:
atom x y z
O1 -0.509 -0.417 3.046
C2 -0.700 -0.063 1.954
C3 -0.920 0.335 0.720
C4 -1.915 -0.313 -0.154
C5 -1.372 -1.211 -1.209
O6 -0.468 -2.138 -0.617
C7 -0.107 1.462 0.118
C8 1.373 1.470 0.496
C9 2.187 0.338 -0.120
O10 1.981 -0.926 0.472
H11 -2.566 -1.032 0.549
H12 -2.660 0.350 -0.534
H13 -0.845 -0.570 -1.922
H14 -2.167 -1.735 -1.744
H15 -0.154 -2.742 -1.293
H16 -0.184 1.376 -0.970
H17 -0.558 2.423 0.376
H18 1.806 2.415 0.156
H19 1.493 1.441 1.582
H20 1.989 0.301 -1.199
H21 3.247 0.555 0.005
H22 1.108 -1.254 0.225

Relaxed:
atom x y z
O1 -0.509 -0.417 3.046
C2 -0.700 -0.063 1.954
C3 -0.920 0.335 0.720
C4 -1.974 -0.378 -0.091
C5 -1.372 -1.211 -1.209
O6 -0.468 -2.138 -0.617
C7 -0.107 1.462 0.118
C8 1.373 1.470 0.496
C9 2.187 0.338 -0.120
O10 1.981 -0.926 0.472
H11 -2.566 -1.032 0.549
H12 -2.660 0.350 -0.534
H13 -0.845 -0.570 -1.922
H14 -2.167 -1.735 -1.744
H15 -0.154 -2.742 -1.293
H16 -0.184 1.376 -0.970
H17 -0.558 2.423 0.376
H18 1.806 2.415 0.156
H19 1.493 1.441 1.582
H20 1.989 0.301 -1.199
H21 3.247 0.555 0.005
H22 1.108 -1.254 0.225